**Electron affinities of radicals (calculated, isolated molecules, 298.15 K, from a machine-learned potential, ±0.7 kcal/mol)**

radical	anion	electron affinity (kcal/mol)
COc1ccc(C=CC(=O)[CH]c2ccco2)cc1	COc1ccc(C=CC(=O)[CH-]c2ccco2)cc1	48.3